**Effects of one substituent (computed, isolated molecules, 298.15 K, ±0.5 kcal/mol)**

**Bond dissociation enthalpy**

| substituent | molecule | product | bond dissociation enthalpy (kcal/mol) |
| --- | --- | --- | --- |
| H | CC(=O)C(O)C(=O)O | C[C]=O + O=C(O)[CH]O | 69.2 |
| vinyl | C=CCC(=O)C(O)C(=O)O | C=CC[C]=O + O=C(O)[CH]O | 69.4 |
| cyano | N#CCC(=O)C(O)C(=O)O | N#CC[C]=O + O=C(O)[CH]O | 69.4 |
| dimethylphosphino | CP(C)CC(=O)C(O)C(=O)O | CP(C)C[C]=O + O=C(O)[CH]O | 69.8 |
| trimethylsilyl | C[Si](C)(C)CC(=O)C(O)C(=O)O | C[Si](C)(C)C[C]=O + O=C(O)[CH]O | 70.3 |
| 4-fluorophenyl | O=C(O)C(O)C(=O)Cc1ccc(F)cc1 | O=C(O)[CH]O + O=[C]Cc1ccc(F)cc1 | 70.8 |
| 4-methylphenyl | Cc1ccc(CC(=O)C(O)C(=O)O)cc1 | Cc1ccc(C[C]=O)cc1 + O=C(O)[CH]O | 70.9 |
| hydroxy | O=C(O)C(O)C(=O)CO | O=C(O)[CH]O + O=[C]CO | 71.7 |

**Deprotonation enthalpy**

| substituent | molecule | product | deprotonation enthalpy (kcal/mol) |
| --- | --- | --- | --- |
| chloromethyl | C#CCC(N)(O)CCl | C#CCC([NH-])(O)CCl | 372.3 |
| 2-oxopropyl | C#CCC(N)(O)CC(C)=O | C#CCC([NH-])(O)CC(C)=O | 374.4 |
| allyl | C#CCC(N)(O)CC=C | C#CCC([NH-])(O)CC=C | 376.1 |
| ethyl | C#CCC(N)(O)CC | C#CCC([NH-])(O)CC | 378.8 |
| H | C#CCC(N)O | C#CCC([NH-])O | 379.8 |
| methyl | C#CCC(C)(N)O | C#CCC(C)([NH-])O | 380.1 |

**Proton affinity**

| substituent | molecule | product | proton affinity (kcal/mol) |
| --- | --- | --- | --- |
| fluoro | COC(=S)CF | COC(=[SH+])CF | 198.9 |
| mercapto | COC(=S)CS | COC(=[SH+])CS | 200.5 |
| fluoromethyl | COC(=S)CCF | COC(=[SH+])CCF | 202.6 |
| formyl | COC(=S)CC=O | COC(=[SH+])CC=O | 203.2 |
| ethynyl | C#CCC(=S)OC | C#CCC(=[SH+])OC | 204.6 |
| ethyl | CCCC(=S)OC | CCCC(=[SH+])OC | 205.4 |
| propargyl | C#CCCC(=S)OC | C#CCCC(=[SH+])OC | 206.1 |
| isopropyl | COC(=S)CC(C)C | COC(=[SH+])CC(C)C | 206.3 |
| hydroxymethyl | COC(=S)CCO | COC(=[SH+])CCO | 207.3 |
| oxiranyl | COC(=S)CC1CO1 | COC(=[SH+])CC1CO1 | 207.6 |
| cyclopropyl | COC(=S)CC1CC1 | COC(=[SH+])CC1CC1 | 208.0 |
| acetyl | COC(=S)CC(C)=O | COC(=[SH+])CC(C)=O | 208.2 |
| 2-furyl | COC(=S)Cc1ccco1 | COC(=[SH+])Cc1ccco1 | 208.3 |
| methoxy | COCC(=S)OC | COCC(=[SH+])OC | 208.3 |
| 2-thienyl | COC(=S)Cc1cccs1 | COC(=[SH+])Cc1cccs1 | 208.4 |
| dimethylphosphino | COC(=S)CP(C)C | COC(=[SH+])CP(C)C | 208.7 |
| methoxycarbonyl | COC(=O)CC(=S)OC | COC(=O)CC(=[SH+])OC | 208.8 |
| phenyl | COC(=S)Cc1ccccc1 | COC(=[SH+])Cc1ccccc1 | 209.2 |
| 2-oxopropyl | COC(=S)CCC(C)=O | COC(=[SH+])CCC(C)=O | 209.9 |
| 4-aminophenyl | COC(=S)Cc1ccc(N)cc1 | COC(=[SH+])Cc1ccc(N)cc1 | 213.6 |